## Heats of reaction, calculated (gas phase, 298.15 K, ±0.6 kcal/mol)

reaction: type, reaction enthalpy (kcal/mol), Gibbs energy of reaction (kcal/mol)
CCCC#CCS + C (methane) ⇌ CC#CCS + CCC (propane): exchange of groups with methane, 2.7, 0.7
CCCC#CCS + C (methane) ⇌ CC (ethane) + CCC#CCS: exchange of groups with methane, 3.2, 2.2
CCCC#CCS + ClCl (chlorine) ⇌ CCC(Cl)C#CCS + Cl (hydrogen chloride): chlorination of a saturated carbon, -27.8, -27.1
CCCC#CCS + [H][H] (hydrogen) ⇌ CCCC=CCS: hydrogenation of the C#C bond to C=C, -40.7, -31.4
O=C(CC1CCCC1)c1ncc(B(O)O)o1 + O (water) ⇌ OB(O)c1cnc(C(O)(O)CC2CCCC2)o1: hydration of the carbonyl group, -3.4, 8.4
O=C(CC1CCCC1)c1ncc(B(O)O)o1 + C (methane) ⇌ Cc1ncc(B(O)O)o1 + O=CCC1CCCC1: exchange of groups with methane, 9.0, 5.4
O=C(CC1CCCC1)c1ncc(B(O)O)o1 + NO (hydroxylamine) ⇌ ON=C(CC1CCCC1)c1ncc(B(O)O)o1 + O (water): oxime formation, -10.6, -8.9
O=C(CC1CCCC1)c1ncc(B(O)O)o1 + CO (methanol) ⇌ COC(O)(CC1CCCC1)c1ncc(B(O)O)o1: addition of methanol to the carbonyl group, -6.2, 7.0
NNc1cccnc1 + O[N+](=O)[O-] (nitric acid) ⇌ NNc1ccc([N+](=O)[O-])nc1 + O (water): nitration of the aromatic ring with nitric acid, -30.2, -29.0
NNc1cccnc1 + ClCl (chlorine) ⇌ NNc1cccnc1Cl + Cl (hydrogen chloride): chlorination of the aromatic ring, -32.3, -31.8
NNc1cccnc1 + O[N+](=O)[O-] (nitric acid) ⇌ NNc1cccnc1[N+](=O)[O-] + O (water): nitration of the aromatic ring with nitric acid, -31.0, -29.5
NNc1cccnc1 + ClCl (chlorine) ⇌ NNc1cncc(Cl)c1 + Cl (hydrogen chloride): chlorination of the aromatic ring, -28.9, -28.4